**Geometry, calculated (gas phase, Å, at the energy minimum)**

56
C20H32N2OSi
H 0.0052 -0.1813 0.7039
C -0.5491 -2.6320 0.1111
H 2.4500 4.5559 -1.5246
C -1.9955 1.2732 -0.1395
C 0.0719 -4.8781 -0.1192
H 3.2088 -5.0732 0.8789
H 2.9958 3.3611 -2.7088
H -2.6413 -0.3183 1.1152
C 0.2126 5.6687 0.4147
C 2.4608 3.4937 -1.7670
C -0.2567 3.7378 -3.1807
H 1.9988 -7.4316 0.3826
H -2.0635 3.2342 0.7392
H -3.0247 1.2242 -0.5012
H 1.1604 0.4183 -1.4494
H -0.4040 4.7779 -2.8868
H 1.5453 0.8434 -3.1184
C -1.0527 -3.9752 -0.4946
H -1.2372 3.2861 -3.3372
H 3.0140 2.9733 -0.9847
C 1.6068 -6.4344 0.2915
H -0.8285 -1.7984 -0.5349
C 0.8233 0.9932 -2.3129
H 1.0508 2.8397 2.6174
H -2.0191 -4.2602 -0.0712
Si 0.7322 2.8132 -1.8951
H -2.2939 -2.3782 1.3225
H 1.4886 -2.3003 -0.6379
H -0.1318 0.5884 -2.6473
H -1.1759 -3.9075 -1.5786
C 0.2052 0.8483 2.5531
C 2.1955 -5.2148 0.5445
N 0.3085 -6.2224 -0.1210
H -2.3515 1.1481 2.0021
H 0.0770 -1.5763 2.7818
C -1.2152 -2.4514 1.4837
H 1.2098 0.4314 2.6681
C -0.1031 3.0787 -0.1814
O 0.6725 2.2432 0.6810
C -1.6113 2.7553 -0.1335
H 1.3670 -2.2160 1.1103
C 0.9969 -2.7462 0.2308
H -0.2669 0.8422 3.5392
C -0.5906 -0.0546 1.6156
H -2.0624 3.2500 -0.9968
H -1.3918 0.7294 -0.8684
H 0.3413 6.6970 0.6461
C 1.2038 -4.2302 0.2795
N -0.7811 -1.3301 2.3068
H -1.0521 -3.3596 2.0691
C 0.0734 4.4959 0.1613
C 0.3040 2.2741 2.0568
H -0.6506 2.7860 2.1789
C -1.9511 0.5215 1.1995
H 0.2663 3.7312 -4.1386
H -0.3450 -6.9444 -0.3552

Structure: C#C[C@]1([Si](C)(C)C)CCC[C@H](NC[C@H]2Cc3cc[nH]c3C2)CCO1

56
C20H32N2OSi
H -1.5659 0.1597 -1.0402
H 6.6186 -6.3429 0.4140
H 2.0270 -0.9187 -1.1715
C 3.5698 -2.9329 -0.6255
C 2.1361 -3.2938 -0.1339
N 1.1254 -1.1508 -0.7713
H -0.2730 2.1253 1.4874
H -1.2379 -0.0157 1.9796
C 3.6494 -4.9317 0.7022
H -5.0152 4.5038 -1.5849
O -1.1648 2.5912 -1.0967
C 5.7074 -5.7720 0.4203
C -1.7554 2.9370 0.1631
H 2.2449 -3.9038 1.9714
C 0.4721 0.0918 -0.3540
H 0.5840 3.2168 -1.9318
H -3.3436 4.4761 -2.1540
C -4.5545 3.0729 1.4022
H 0.6800 2.9287 -0.2015
H 1.6105 -3.7508 -0.9740
H 0.9089 0.4400 0.5982
Si -3.6408 2.9767 -0.2231
C 0.7530 1.1421 -1.4251
H -2.7074 0.3288 1.1047
H 1.4840 -5.0997 0.9305
C -1.3400 1.9857 1.2974
C -1.6288 0.5002 1.0977
H -4.0604 0.5395 -0.6278
H -1.1886 -1.2344 -0.0611
H 0.3133 0.7990 -2.3645
H 0.3706 -2.4178 0.6994
H 6.2909 -4.2739 -0.9589
C -3.9725 4.4860 -1.2633
H -5.6258 3.1900 1.2311
C -1.0316 -0.1586 -0.1472
H 3.5954 -2.7604 -1.7026
C -1.3664 4.2975 0.5588
C -1.0689 5.4161 0.9049
H -3.5273 1.3726 -2.0897
H -1.8418 2.3291 2.2048
H 3.9347 -2.0236 -0.1332
C 4.5249 -5.9814 1.0952
C 0.2593 2.5465 -1.1338
C 1.3410 -2.0869 0.3221
H 1.8653 -1.6148 1.1706
H -5.1831 1.5708 -1.5119
C 2.2898 -4.3672 0.9808
H -4.2150 3.9275 1.9895
H 1.8356 1.2075 -1.5810
C -4.1434 1.4649 -1.1953
H -0.8023 6.4004 1.2013
H 4.3342 -6.7947 1.7736
C 4.3231 -4.1374 -0.1783
H -4.4109 2.1718 2.0004
H -3.7662 5.4038 -0.7145
N 5.5824 -4.6360 -0.3505

Structure: C#C[C@]1([Si](C)(C)C)CCC[C@@H](NC[C@@H]2Cc3cc[nH]c3C2)CCO1

29
C10H18Si
C -0.1649 0.4354 0.1594
C -1.7022 0.3164 0.0691
H 0.4669 -1.8140 2.4074
C -1.0017 2.4525 -0.9261
H 0.0411 0.8473 -1.9484
H -1.2718 2.8260 -1.9124
C 0.2397 -2.3037 1.4599
H 3.1443 -1.8383 0.0248
H -2.1420 -0.1067 0.9707
H 0.5533 -1.4544 -2.4518
H -0.6665 3.3038 -0.3362
C 0.5489 1.5463 2.4794
H 2.8949 -0.2934 -0.7874
H 2.8611 -0.3765 0.9748
C 0.2146 1.0583 1.4254
H -0.8305 -2.5147 1.4381
H 1.1153 1.8386 -0.9593
H 0.7682 -3.2580 1.4358
C 2.5829 -0.9034 0.0615
H -3.0883 1.7483 -0.8268
C 0.1189 1.4027 -1.0109
H 0.8019 -3.0118 -1.6722
H -1.9521 -0.3389 -0.7685
H 0.8356 1.9842 3.4031
H -0.7902 -2.2638 -1.6416
C 0.2791 -2.0574 -1.5856
H -2.4185 2.2537 0.7145
C -2.1840 1.7476 -0.2205
Si 0.7459 -1.2260 0.0239

Structure: C#CC1([Si](C)(C)C)CCCC1

27
C9H16OSi
O 1.6194 0.8653 -2.2988
C -2.2572 -1.2384 -0.1512
H -2.7551 -2.0431 0.3918
H 0.0565 -3.1958 1.0441
H -2.0217 3.5268 -0.0050
H 0.5535 -0.8607 -2.0329
C 0.1986 0.5561 -0.3950
C 2.1656 1.5946 -1.2053
H 0.6582 -2.7081 -0.5353
H -2.8997 -0.3583 -0.1182
C 0.5125 -2.3722 0.4916
H -2.1641 -1.5489 -1.1933
H -1.3706 0.5761 2.4422
Si -0.5895 -0.8661 0.5944
H -1.2205 -1.1019 2.9729
H 0.2189 -0.0990 2.8055
C 0.4188 0.2138 -1.8842
C 1.6418 0.8963 0.0367
H 3.2495 1.5719 -1.2969
H 1.8227 2.6327 -1.2345
H 1.4943 -2.1898 0.9293
C -0.6539 1.7336 -0.2582
C -1.3867 2.6835 -0.1167
C -0.7559 -0.3212 2.3688
H -0.4168 0.5526 -2.4959
H 1.6725 1.5189 0.9282
H 2.2088 -0.0184 0.2157

Structure: C#C[C@]1([Si](C)(C)C)CCOC1

27
C8H14O2S2Si
C 0.0601 -1.1462 -1.3149
H 2.1097 2.3168 -3.3497
O -2.5095 -1.2324 -1.4726
O -1.4951 -1.5480 0.7702
C -1.4109 1.7126 0.7424
H -2.1651 0.9368 0.8546
H 0.3865 0.6209 3.2792
H -2.2704 -3.9233 -0.5820
C 1.2926 0.9146 -1.7647
H 1.4387 2.9890 1.8274
S -1.4657 -1.7614 -0.6458
H -1.2228 -3.6700 -2.0048
H -0.4948 -3.8860 -0.3735
H 1.6731 -0.2674 2.4651
H -1.5578 2.1999 -0.2228
S 1.6119 -1.5572 -0.5336
H 1.3726 3.1368 0.0679
C 0.6208 0.0127 2.4023
C 1.5386 2.4406 0.8884
C -1.3362 -3.4953 -0.9383
C 1.7242 1.6633 -2.6068
H 2.5662 2.0803 0.8213
Si 0.3145 1.0310 0.8789
H -1.5675 2.4635 1.5193
H 0.0157 -0.8881 2.4310
C 0.7340 0.0643 -0.7406
H 0.0366 -1.2079 -2.3977

Structure: C#C[C@]1([Si](C)(C)C)S[C@H]1S(C)(=O)=O

27
C8H14O2S2Si
O -3.8212 -0.3926 -1.1358
H 0.7430 1.7742 -2.4157
C -3.3977 -0.1864 1.4128
H 3.1729 -1.5116 -1.0213
H -2.6236 -0.3426 2.1566
H 2.2109 2.4892 0.2887
S -2.8381 -0.7529 -0.1581
H 2.2641 0.9850 -2.8294
H 0.1250 -1.2581 3.6303
H -4.2648 -0.8114 1.6186
H 2.6655 1.1921 1.3988
C 1.2904 0.8332 -2.3602
C -1.3850 0.1967 -0.5736
H 3.6228 1.4871 -0.0536
S -1.1256 1.8414 0.0820
C -0.1293 -0.3093 1.5850
H 0.7597 0.0852 -2.9503
H 2.3337 -1.7741 0.5105
H 1.5279 -2.1519 -1.0114
C -0.1566 0.2715 0.2704
H -1.2505 0.0932 -1.6462
Si 1.5384 0.2848 -0.5982
C 2.2046 -1.4503 -0.5222
O -2.4142 -2.1161 -0.0375
C 0.0221 -0.8092 2.6734
C 2.6083 1.4756 0.3473
H -3.6823 0.8574 1.3389

Structure: C#C[C@]1([Si](C)(C)C)S[C@@H]1S(C)(=O)=O